Calculated positions (Å), a relaxed molecule. Atoms in no particular order

26
C7H15O3P
H -1.299 2.970 1.823
H 3.228 1.123 0.508
C 0.446 0.290 -1.260
P 0.959 1.663 0.902
H 0.814 -2.926 -1.689
H -1.847 -0.799 -0.188
O 0.405 0.362 0.178
H 0.469 -2.206 -0.098
C -1.725 -1.201 -1.192
O 0.201 1.612 2.286
H 1.489 0.249 -1.583
O 0.797 2.886 0.115
C -0.290 -0.944 -1.702
H -0.004 1.196 -1.667
H -2.554 -0.878 -1.818
H -1.786 1.256 1.805
H 2.638 0.376 2.009
C -1.178 2.005 2.308
C 2.624 1.276 1.400
H -1.769 -3.290 -0.314
H -1.647 -3.199 -2.081
C 0.112 -2.319 -1.122
H -0.269 -0.977 -2.794
H -1.464 2.071 3.352
C -1.383 -2.707 -1.146
H 3.033 2.111 1.964

Bonds of each atom but hydrogen, with their lengths:
C3: O7 1.440, H11 1.093, C13 1.503, H14 1.090
P4: O7 1.589, O10 1.579, O12 1.463, C19 1.780
O7: C3 1.440, P4 1.589
C9: H6 1.088, C13 1.544, H15 1.088, C25 1.545
O10: P4 1.579, C18 1.434
O12: P4 1.463
C13: C3 1.503, C9 1.544, C22 1.546, H23 1.093
C18: H1 1.087, O10 1.434, H16 1.088, H24 1.084
C19: H2 1.088, P4 1.780, H17 1.087, H26 1.087
C22: H5 1.088, H8 1.090, C13 1.546, C25 1.545
C25: C9 1.545, H20 1.087, H21 1.089, C22 1.545

Double bond: P4=O12

SMILES: CO[P@](C)(=O)OCC1CCC1

Atoms in the order of the SMILES: C18, O10, P4, C19, O12, O7, C3, C13, C9, C25, C22